# Computed geometry (isolated molecules, Å, at the energy minimum)

## COC(=O)[C@@H]1CC[C@@H](Cc2ccccc2)C1=O, C14H16O3

33
C14H16O3
C 1.52 -1.76 4.46
O 0.98 -0.98 3.39
C 0.05 -1.60 2.67
O -0.36 -2.71 2.91
C -0.40 -0.77 1.50
C -1.85 -0.96 1.08
C -1.85 -0.61 -0.42
C -0.56 -1.24 -0.94
C 0.04 -0.68 -2.24
C 0.25 0.81 -2.21
C -0.71 1.68 -2.71
C -0.53 3.06 -2.66
C 0.62 3.59 -2.09
C 1.60 2.73 -1.59
C 1.41 1.35 -1.65
C 0.40 -1.15 0.24
O 1.59 -1.37 0.21
H 2.00 -2.65 4.07
H 2.25 -1.12 4.95
H 0.74 -2.05 5.16
H -0.17 0.28 1.69
H -2.12 -2.01 1.23
H -2.54 -0.35 1.66
H -2.73 -0.98 -0.93
H -1.81 0.47 -0.54
H -0.72 -2.31 -1.07
H 0.99 -1.19 -2.41
H -0.63 -0.94 -3.06
H -1.61 1.27 -3.16
H -1.29 3.71 -3.06
H 0.76 4.66 -2.05
H 2.50 3.13 -1.16
H 2.18 0.69 -1.26

Rotational constants (GHz): 0.928, 0.262, 0.239

## COC(=O)[C@@H]1CC[C@H](Cc2ccccc2)C1=O, C14H16O3

33
C14H16O3
C 3.30 -0.73 0.31
O 2.62 0.22 -0.52
C 1.72 0.97 0.12
O 1.50 0.90 1.30
C 1.01 1.90 -0.84
C 0.10 2.88 -0.11
C -1.19 2.07 0.12
C -1.38 1.28 -1.17
C -2.13 -0.06 -1.07
C -1.48 -1.05 -0.14
C -0.48 -1.90 -0.61
C 0.15 -2.79 0.26
C -0.21 -2.84 1.60
C -1.21 -2.00 2.07
C -1.84 -1.11 1.20
C 0.04 1.09 -1.71
O 0.34 0.44 -2.68
H 3.85 -0.22 1.09
H 3.96 -1.27 -0.35
H 2.57 -1.41 0.77
H 1.77 2.36 -1.49
H -0.10 3.74 -0.75
H 0.54 3.23 0.82
H -1.03 1.40 0.96
H -2.04 2.71 0.35
H -1.89 1.90 -1.91
H -2.20 -0.48 -2.07
H -3.15 0.15 -0.73
H -0.19 -1.87 -1.65
H 0.91 -3.46 -0.12
H 0.27 -3.53 2.27
H -1.50 -2.03 3.11
H -2.63 -0.46 1.58

Rotational constants (GHz): 0.617, 0.490, 0.380